Conformers (computed, isolated molecules, atoms numbered as in the SMILES, hydrogens last, machine-learned potential, ±0.004 eV):

COc1ccc(CN(C)C(=O)CB(O)O)cc1:

conformer: shape, ΔE (eV)
1: C1-O2-C3-C4 -179°; C5-C6-C7-N8 -105°; C6-C7-N8-C9 72°; C7-N8-C10-O11 -3°; N8-C10-C12-B13 174°; hydrogen bond O14-H···O11 1.77 Å, 0.000
2: C1-O2-C3-C4 2°; C5-C6-C7-N8 26°; C6-C7-N8-C9 79°; C7-N8-C10-O11 -178°; N8-C10-C12-B13 167°; hydrogen bond O14-H···O11 1.77 Å, 0.013
3: C1-O2-C3-C4 2°; C5-C6-C7-N8 -146°; C6-C7-N8-C9 -109°; C7-N8-C10-O11 -170°; N8-C10-C12-B13 -115°; hydrogen bond O15-H···O11 2.00 Å, 0.164
4: C1-O2-C3-C4 180°; C5-C6-C7-N8 -25°; C6-C7-N8-C9 -81°; C7-N8-C10-O11 176°; N8-C10-C12-B13 -159°; hydrogen bond O14-H···O11 1.79 Å, 0.168

c1nnc2c(n1)C[C@H]1CCCC[C@H]21:

1: C7 on C8 equatorial; C4 on C13 equatorial, 0.000
2: differs in other angles, 0.216

c1nnc2c(n1)C[C@H]1CCCC[C@@H]21:

1: C7 on C8 equatorial; C4 on C13 axial, 0.000
2: C7 on C8 axial; C4 on C13 equatorial, 0.034
3: differs in other angles, 0.157
4: differs in other angles, 0.164

O=C(O)c1ccc(CO)o1:

1: O1-C2-O3-H11 0°; O1-C2-C4-C5 179°; C6-C7-C8-O9 -115°; C7-C8-O9-H16 -60°, 0.000
2: O1-C2-O3-H11 0°; O1-C2-C4-C5 -1°; C6-C7-C8-O9 -113°; C7-C8-O9-H16 -60°, 0.006
3: O1-C2-O3-H11 0°; O1-C2-C4-C5 -178°; C6-C7-C8-O9 -106°; C7-C8-O9-H16 55°, 0.042
4: O1-C2-O3-H11 0°; O1-C2-C4-C5 -180°; C6-C7-C8-O9 0°; C7-C8-O9-H16 179°, 0.050
5: O1-C2-O3-H11 0°; O1-C2-C4-C5 0°; C6-C7-C8-O9 0°; C7-C8-O9-H16 -179°, 0.056

N#C[C@](O)(CC(N)=O)c1ccncc1:

1: C2-C3-O4-H15 -75°; C2-C3-C5-C6 62°; C3-C5-C6-N7 -141°; C5-C6-N7-H18 178°; C2-C3-C9-C10 -146°; hydrogen bond O4-H···O8 1.84 Å, 0.000
2: C2-C3-O4-H15 -155°; C2-C3-C5-C6 179°; C3-C5-C6-N7 130°; C5-C6-N7-H18 -178°; C2-C3-C9-C10 -138°; hydrogen bond O4-H···O8 1.85 Å, 0.053

C#CC/N=C/C=C/B(O)O:

1: C2-C3-N4-C5 -119°; N4-C5-C6-C7 -180°; C6-C7-B8-O9 -180°; C7-B8-O9-H17 180°; C7-B8-O10-H18 0°, 0.000
2: C2-C3-N4-C5 119°; N4-C5-C6-C7 -180°; C6-C7-B8-O9 -1°; C7-B8-O9-H17 180°; C7-B8-O10-H18 0°, 0.010
3: C2-C3-N4-C5 120°; N4-C5-C6-C7 -180°; C6-C7-B8-O9 0°; C7-B8-O9-H17 -180°; C7-B8-O10-H18 -180°, 0.101